**Bond lengths and angles of COC(=O)c1sc(S(N)(=O)=O)c2c(C(F)(F)F)ccc(CN)c12 (computed, isolated molecules, atoms numbered as in the SMILES, hydrogens last)**

| bond | length (Å) |
| --- | --- |
| C1-O2 | 1.432 |
| O2-C3 | 1.340 |
| C3=O4 | 1.205 |
| C3-C5 | 1.482 |
| C5:S6 | 1.683 |
| S6:C7 | 1.697 |
| C7-S8 | 1.764 |
| S8-N9 | 1.635 |
| S8=O10 | 1.430 |
| S8=O11 | 1.420 |
| C7:C12 | 1.408 |
| C12:C13 | 1.442 |
| C13-C14 | 1.505 |
| C14-F15 | 1.345 |
| C14-F16 | 1.339 |
| C14-F17 | 1.328 |
| C13:C18 | 1.366 |
| C18:C19 | 1.414 |
| C19:C20 | 1.363 |
| C20-C21 | 1.504 |
| C21-N22 | 1.464 |
| C20:C23 | 1.435 |
| C23:C5 | 1.396 |
| C23:C12 | 1.453 |

| angle | value (degrees) |
| --- | --- |
| C1-O2-C3 | 114.4 |
| O2-C3-O4 | 123.9 |
| O2-C3-C5 | 110.3 |
| O4-C3-C5 | 125.5 |
| C3-C5-S6 | 116.4 |
| C3-C5-C23 | 131.2 |
| S6-C5-C23 | 112.1 |
| C5-S6-C7 | 93.6 |
| S6-C7-S8 | 111.0 |
| S6-C7-C12 | 112.1 |
| S8-C7-C12 | 136.9 |
| C7-S8-N9 | 104.9 |
| C7-S8-O10 | 104.5 |
| C7-S8-O11 | 109.0 |